Reaction thermochemistry (calculated, gas phase, 298.15 K, ±0.02 to 0.04 eV)

reaction: type; reaction enthalpy (eV); ΔG (eV); log10 K
O=CC=CC=CCCl + ClCl (chlorine) = O=CC=CC=CC(Cl)Cl + Cl (hydrogen chloride): chlorination of a saturated carbon; -1.099; -1.070; 18.1
O=CC=CC=CCCl + Cl (hydrogen chloride) = O=CC=CC(Cl)CCCl: addition of hydrogen chloride to the C=C bond; -0.448; 0.027; -0.5
O=CC=CC=CCCl + O (water) = OC(O)C=CC=CCCl: hydration of the carbonyl group; -0.136; 0.351; -5.9
O=CC=CC=CCCl + O (water) = O=CC=CCC(O)CCl: addition of water to the C=C bond; -0.348; 0.150; -2.5
O=CC=CC=CCCl + C=CC=C (1,3-butadiene) = O=CC1CC=CCC1C=CCCl: Diels-Alder reaction with 1,3-butadiene; -1.402; -0.777; 13.1
O=CC=CC=CCCl + NO (hydroxylamine) = ON=CC=CC=CCCl + O (water): oxime formation; -0.585; -0.517; 8.7
O=CC=CC=CCCl + BrBr (bromine) = O=CC=CC(Br)C(Br)CCl: addition of bromine to the C=C bond; -0.928; -0.415; 7.0
O=CC=CC=CCCl + Br (hydrogen bromide) = O=CC=CCC(Br)CCl: addition of hydrogen bromide to the C=C bond; -0.566; -0.090; 1.5
O=CC=CC=CCc1ccccc1 + O (water) = O=CC(O)CC=CCc1ccccc1: addition of water to the C=C bond; -0.116; 0.376; -6.4
O=CC=CC=CCc1ccccc1 + OO (hydrogen peroxide) = O=C(O)C=CC=CCc1ccccc1 + O (water): oxidation of the C(=O)-H group with hydrogen peroxide; -3.745; -3.677; 62.2
O=CC=CC=CCc1ccccc1 + NO (hydroxylamine) = ON=CC=CC=CCc1ccccc1 + O (water): oxime formation; -0.560; -0.484; 8.2
O=CC=CC=CCc1ccccc1 + Cl (hydrogen chloride) = O=CC=CC(Cl)CCc1ccccc1: addition of hydrogen chloride to the C=C bond; -0.424; 0.063; -1.1
O=CC=CC=CCc1ccccc1 + Br (hydrogen bromide) = O=CC=CC(Br)CCc1ccccc1: addition of hydrogen bromide to the C=C bond; -0.502; -0.003; 0.1
O=CC=CC=CCc1ccccc1 + ClCl (chlorine) = O=CC=CC=CC(Cl)c1ccccc1 + Cl (hydrogen chloride): chlorination of a saturated carbon; -1.208; -1.181; 20.0
O=CC=CC=CCc1ccccc1 + O (water) = O=CCC(O)C=CCc1ccccc1: addition of water to the C=C bond; -0.135; 0.374; -6.3
O=CC=CC=CCc1ccccc1 + [H][H] (hydrogen) = O=CCCC=CCc1ccccc1: hydrogenation of the C=C bond; -0.898; -0.523; 8.8
O=CC=CC=CS + Cl (hydrogen chloride) = O=CC=CCC(S)Cl: addition of hydrogen chloride to the C=C bond; -0.260; 0.189; -3.2
O=CC=CC=CS + [H][H] (hydrogen) = OCC=CC=CS: hydrogenation of the C=O bond; -0.542; -0.201; 3.4
O=CC=CC=CS + OO (hydrogen peroxide) = O=C(O)C=CC=CS + O (water): oxidation of the C(=O)-H group with hydrogen peroxide; -3.767; -3.712; 62.7
O=CC=CC=CS + C=CC=C (1,3-butadiene) = O=CC1CC=CCC1C=CS: Diels-Alder reaction with 1,3-butadiene; -1.366; -0.759; 12.8
O=CC=CC=CS + O (water) = O=CC(O)CC=CS: addition of water to the C=C bond; -0.160; 0.319; -5.4
O=CC=CC=CS + BrBr (bromine) = O=CC(Br)C(Br)C=CS: addition of bromine to the C=C bond; -0.746; -0.294; 5.0
O=CC=CC=CS + Cl (hydrogen chloride) = O=CC=CC(Cl)CS: addition of hydrogen chloride to the C=C bond; -0.338; 0.116; -2.0
O=CC=CC=CS + BrBr (bromine) = O=CC=CC(Br)C(S)Br: addition of bromine to the C=C bond; -0.804; -0.309; 5.2
O=CC=CC=Cc1ccc(C(F)(F)F)cc1 + O (water) = OC(O)C=CC=Cc1ccc(C(F)(F)F)cc1: hydration of the carbonyl group; -0.128; 0.371; -6.3
O=CC=CC=Cc1ccc(C(F)(F)F)cc1 + ClCl (chlorine) = O=CC=CC=Cc1ccc(C(F)(F)F)cc1Cl + Cl (hydrogen chloride): chlorination of the aromatic ring; -1.203; -1.166; 19.7
O=CC=CC=Cc1ccc(C(F)(F)F)cc1 + ClCl (chlorine) = O=CC=CC=Cc1ccc(C(F)(F)F)c(Cl)c1 + Cl (hydrogen chloride): chlorination of the aromatic ring; -1.121; -1.087; 18.4
O=CC=CC=Cc1ccc(C(F)(F)F)cc1 + O[N+](=O)[O-] (nitric acid) = O=CC=CC=Cc1ccc(C(F)(F)F)c([N+](=O)[O-])c1 + O (water): nitration of the aromatic ring with nitric acid; -0.932; -0.852; 14.4
O=CC=CC=Cc1ccc(C(F)(F)F)cc1 + C#N (hydrogen cyanide) = N#CC(O)C=CC=Cc1ccc(C(F)(F)F)cc1: addition of hydrogen cyanide to the carbonyl group; -0.387; 0.104; -1.8
O=CC=CC=Cc1ccc(C(F)(F)F)cc1 + [H][H] (hydrogen) = O=CCCC=Cc1ccc(C(F)(F)F)cc1: hydrogenation of the C=C bond; -0.926; -0.548; 9.3
O=CC=CC=Cc1ccc(C(F)(F)F)cc1 + CO (methanol) = COC(O)C=CC=Cc1ccc(C(F)(F)F)cc1: addition of methanol to the carbonyl group; -0.292; 0.263; -4.4
O=CC=CC=Cc1ccc(C(F)(F)F)cc1 + Br (hydrogen bromide) = O=CC(Br)CC=Cc1ccc(C(F)(F)F)cc1: addition of hydrogen bromide to the C=C bond; -0.324; 0.163; -2.8
C#CC=CC=CN + Br (hydrogen bromide) = C#CC=CC(Br)CN: addition of hydrogen bromide to the C=C bond; -0.293; 0.179; -3.0
C#CC=CC=CN + C (methane) = C#C (acetylene) + CC=CC=CN: exchange of groups with methane; 0.459; 0.451; -7.6
C#CC=CC=CN + O (water) = C#CC=CCC(N)O: addition of water to the C=C bond; -0.236; 0.246; -4.2
C#CC=CC=CN + BrBr (bromine) = C#CC=CC(Br)C(N)Br: addition of bromine to the C=C bond; -0.973; -0.470; 7.9
C#CC=CC=CN + [H][H] (hydrogen) = C#CC=CCCN: hydrogenation of the C=C bond; -0.794; -0.421; 7.1
C#CC=CC=CN + Br (hydrogen bromide) = C#CCC(Br)C=CN: addition of hydrogen bromide to the C=C bond; -0.394; 0.052; -0.9
C#CC=CC=CN + C=CC=C (1,3-butadiene) = C#CC=CC1CC=CCC1N: Diels-Alder reaction with 1,3-butadiene; -1.340; -0.698; 11.8
C#CC=CC=CN + C=CC=C (1,3-butadiene) = C#CC1CC=CCC1C=CN: Diels-Alder reaction with 1,3-butadiene; -1.354; -0.698; 11.8
C=C(C)C=CC=CN + C=C (ethylene) = CC1=CC(C=CN)CCC1: Diels-Alder reaction with ethylene; -1.464; -0.878; 14.8
C=C(C)C=CC=CN + C=C (ethylene) = C=C(C)C1C=CC(N)CC1: Diels-Alder reaction with ethylene; -1.279; -0.677; 11.4
C=C(C)C=CC=CN + C=CC=C (1,3-butadiene) = C=C(C)C=CC1CC=CCC1N: Diels-Alder reaction with 1,3-butadiene; -1.374; -0.734; 12.4
C=C(C)C=CC=CN + C (methane) = C=C(C)C=CC + C=CN: exchange of groups with methane; 0.396; 0.310; -5.2
C=C(C)C=CC=CN + C (methane) = C=CC (propene) + CC=CC=CN: exchange of groups with methane; 0.447; 0.343; -5.8
C=C(C)C=CC=CN + O (water) = CC(C=CC=CN)CO: addition of water to the C=C bond; -0.153; 0.323; -5.5
C=C(C)C=CC=CN + Br (hydrogen bromide) = C=C(C)C=CCC(N)Br: addition of hydrogen bromide to the C=C bond; -0.540; -0.077; 1.3
C=C(C)C=CC=CN + BrBr (bromine) = C=C(C)C=CC(Br)C(N)Br: addition of bromine to the C=C bond; -1.054; -0.548; 9.3
CC(C)C=CC=CN + Br (hydrogen bromide) = CC(C)CC(Br)C=CN: addition of hydrogen bromide to the C=C bond; -0.656; -0.164; 2.8
CC(C)C=CC=CN + ClCl (chlorine) = CC(C)(Cl)C=CC=CN + Cl (hydrogen chloride): chlorination of a saturated carbon; -1.431; -1.382; 23.4
CC(C)C=CC=CN + Cl (hydrogen chloride) = CC(C)CC(Cl)C=CN: addition of hydrogen chloride to the C=C bond; -0.519; -0.033; 0.6
CC(C)C=CC=CN + BrBr (bromine) = CC(C)C(Br)C(Br)C=CN: addition of bromine to the C=C bond; -1.101; -0.554; 9.4
CC(C)C=CC=CN + [H][H] (hydrogen) = CC(C)CCC=CN: hydrogenation of the C=C bond; -1.009; -0.613; 10.4
CC(C)C=CC=CN + Br (hydrogen bromide) = CC(C)C(Br)CC=CN: addition of hydrogen bromide to the C=C bond; -0.587; -0.095; 1.6
CC(C)C=CC=CN + Cl (hydrogen chloride) = CC(C)C=CC(Cl)CN: addition of hydrogen chloride to the C=C bond; -0.315; 0.151; -2.6
CS(=O)(=O)C=CC=CN + [H][H] (hydrogen) = CS(=O)(=O)C=CCCN: hydrogenation of the C=C bond; -0.743; -0.372; 6.3
CS(=O)(=O)C=CC=CN + O (water) = CS(=O)(=O)C=CC(O)CN: addition of water to the C=C bond; -0.066; 0.445; -7.5
CS(=O)(=O)C=CC=CN + O (water) = CS(=O)(=O)CC(O)C=CN: addition of water to the C=C bond; -0.335; 0.192; -3.2
CS(=O)(=O)C=CC=CN + C=CC=C (1,3-butadiene) = CS(=O)(=O)C=CC1CC=CCC1N: Diels-Alder reaction with 1,3-butadiene; -1.315; -0.670; 11.3
CS(=O)(=O)C=CC=CN + C=C (ethylene) = CS(=O)(=O)C1C=CC(N)CC1: Diels-Alder reaction with ethylene; -1.514; -0.894; 15.1
CS(=O)(=O)C=CC=CN + C=CC=C (1,3-butadiene) = CS(=O)(=O)C1CC=CCC1C=CN: Diels-Alder reaction with 1,3-butadiene; -1.608; -0.924; 15.6
CS(=O)(=O)C=CC=CN + Br (hydrogen bromide) = CS(=O)(=O)C=CC(Br)CN: addition of hydrogen bromide to the C=C bond; -0.218; 0.249; -4.2
CSC=CC=CN + [H][H] (hydrogen) = CSCCC=CN: hydrogenation of the C=C bond; -0.993; -0.601; 10.2
CSC=CC=CN + Br (hydrogen bromide) = CSC=CC(Br)CN: addition of hydrogen bromide to the C=C bond; -0.390; 0.080; -1.3
CSC=CC=CN + O (water) = CSCC(O)C=CN: addition of water to the C=C bond; -0.245; 0.279; -4.7
CSC=CC=CN + BrBr (bromine) = CSC(Br)C(Br)C=CN: addition of bromine to the C=C bond; -0.980; -0.474; 8.0
CSC=CC=CN + C=C (ethylene) = CSC1C=CC(N)CC1: Diels-Alder reaction with ethylene; -1.487; -0.867; 14.6
CSC=CC=CN + ClCl (chlorine) = NC=CC=CSCCl + Cl (hydrogen chloride): chlorination of a saturated carbon; -1.181; -1.144; 19.3
CSC=CC=CN + Cl (hydrogen chloride) = CSC=CCC(N)Cl: addition of hydrogen chloride to the C=C bond; -0.471; -0.006; 0.1
NC=CC=CCC(=O)O + C=C (ethylene) = NC1C=CC(CC(=O)O)CC1: Diels-Alder reaction with ethylene; -1.509; -0.935; 15.8
NC=CC=CCC(=O)O + O (water) = NC=CCC(O)CC(=O)O: addition of water to the C=C bond; -0.432; 0.046; -0.8
NC=CC=CCC(=O)O + O (water) = NC=CC(O)CCC(=O)O: addition of water to the C=C bond; -0.384; 0.081; -1.4
NC=CC=CCC(=O)O + CO (methanol) = COC(=O)CC=CC=CN + O (water): esterification with methanol; -0.177; -0.180; 3.0
NC=CC=CCC(=O)O + Cl (hydrogen chloride) = NCC(Cl)C=CCC(=O)O: addition of hydrogen chloride to the C=C bond; -0.290; 0.121; -2.0
NC=CC=CCC(=O)O + [H][H] (hydrogen) = NC=CCCCC(=O)O: hydrogenation of the C=C bond; -1.051; -0.718; 12.1
NC=CC=CCC(=O)O + ClCl (chlorine) = NC=CC=CC(Cl)C(=O)O + Cl (hydrogen chloride): chlorination of a saturated carbon; -1.130; -1.161; 19.6
NC=CC=CCC(=O)O + CN (methylamine) = CNC(=O)CC=CC=CN + O (water): condensation of the acid with methylamine; -0.320; -0.347; 5.9
NC=CC=COC(F)(F)F + O (water) = NC(O)CC=COC(F)(F)F: addition of water to the C=C bond; -0.290; 0.206; -3.5
NC=CC=COC(F)(F)F + [H][H] (hydrogen) = NCCC=COC(F)(F)F: hydrogenation of the C=C bond; -0.833; -0.453; 7.7
NC=CC=COC(F)(F)F + C (methane) = C=CN + CC=COC(F)(F)F: exchange of groups with methane; 0.370; 0.269; -4.6
NC=CC=COC(F)(F)F + C=CC=C (1,3-butadiene) = NC=CC1CC=CCC1OC(F)(F)F: Diels-Alder reaction with 1,3-butadiene; -1.609; -0.966; 16.3
NC=CC=COC(F)(F)F + Cl (hydrogen chloride) = NC(Cl)CC=COC(F)(F)F: addition of hydrogen chloride to the C=C bond; -0.485; -0.003; 0.0
NC=CC=COC(F)(F)F + C=C (ethylene) = NC1C=CC(OC(F)(F)F)CC1: Diels-Alder reaction with ethylene; -1.558; -0.935; 15.8
NC=CC=COC(F)(F)F + O (water) = NC=CCC(O)OC(F)(F)F: addition of water to the C=C bond; -0.570; -0.066; 1.1
NC=CC=COC(F)(F)F + Br (hydrogen bromide) = NC=CC(Br)COC(F)(F)F: addition of hydrogen bromide to the C=C bond; -0.548; -0.083; 1.4
NC=CC=Cc1ccc(C(F)(F)F)cc1 + [H][H] (hydrogen) = NCCC=Cc1ccc(C(F)(F)F)cc1: hydrogenation of the C=C bond; -0.792; -0.401; 6.8
NC=CC=Cc1ccc(C(F)(F)F)cc1 + C=C (ethylene) = NC1C=CC(c2ccc(C(F)(F)F)cc2)CC1: Diels-Alder reaction with ethylene; -1.351; -0.713; 12.0
NC=CC=Cc1ccc(C(F)(F)F)cc1 + ClCl (chlorine) = NC=CC=Cc1ccc(C(F)(F)F)cc1Cl + Cl (hydrogen chloride): chlorination of the aromatic ring; -1.218; -1.172; 19.8
NC=CC=Cc1ccc(C(F)(F)F)cc1 + C=CC=C (1,3-butadiene) = NC1CC=CCC1C=Cc1ccc(C(F)(F)F)cc1: Diels-Alder reaction with 1,3-butadiene; -1.349; -0.672; 11.4
NC=CC=Cc1ccc(C(F)(F)F)cc1 + C (methane) = Cc1ccc(C=CC=CN)cc1 + FC(F)F (fluoroform): exchange of groups with methane; 0.276; 0.175; -3.0
NC=CC=Cc1ccc(C(F)(F)F)cc1 + O[N+](=O)[O-] (nitric acid) = NC=CC=Cc1ccc(C(F)(F)F)cc1[N+](=O)[O-] + O (water): nitration of the aromatic ring with nitric acid; -1.103; -1.015; 17.2
NC=CC=Cc1ccc(C(F)(F)F)cc1 + C (methane) = C=CC=CN + Cc1ccc(C(F)(F)F)cc1: exchange of groups with methane; 0.354; 0.245; -4.1
NC=CC=Cc1ccc(C(F)(F)F)cc1 + Cl (hydrogen chloride) = NC(Cl)CC=Cc1ccc(C(F)(F)F)cc1: addition of hydrogen chloride to the C=C bond; -0.453; 0.041; -0.7